**Vibrations (computed, gas phase, harmonic)**

**c1nc2c(s1)C[C@H](CN[C@H]1C[C@H]3CCCC[C@H]31)NC2, C15H23N3S**

Vibrational wavenumbers, cm⁻¹: 20, 30, 35, 77, 106, 125, 164, 167, 204, 244, 275, 283, 285, 320, 341, 358, 419, 431, 450, 465, 492, 513, 555, 570, 604, 618, 622, 647, 673, 739, 752, 783, 802, 805, 816, 834, 855, 873, 900, 915, 918, 939, 942, 949, 1000, 1004, 1022, 1027, 1054, 1067, 1075, 1081, 1096, 1110, 1126, 1137, 1157, 1158, 1179, 1186, 1196, 1208, 1221, 1232, 1250, 1258, 1262, 1265, 1275, 1302, 1308, 1312, 1320, 1325, 1344, 1356, 1361, 1366, 1376, 1386, 1393, 1399, 1401, 1411, 1435, 1456, 1480, 1484, 1486, 1491, 1494, 1495, 1501, 1503, 1508, 1511, 1599, 2917, 2947, 2969, 3013, 3017, 3018, 3023, 3029, 3047, 3054, 3056, 3062, 3063, 3074, 3074, 3077, 3080, 3081, 3088, 3119, 3228, 3514, 3547
Zero-point energy: 10.071 eV
Entropy at 298.15 K (vibrations below 60 cm^-1 counted as 60): 543.7 J/(mol K)
Rotational constants (GHz): 1.072, 0.122, 0.117

**c1nc2c(s1)C[C@H](CN[C@H]1C[C@H]3CCCC[C@@H]31)NC2, C15H23N3S**

Vibrational wavenumbers, cm⁻¹: 21, 27, 31, 90, 98, 137, 156, 182, 201, 226, 261, 282, 294, 323, 328, 365, 405, 420, 446, 469, 481, 506, 510, 528, 567, 608, 628, 648, 675, 739, 765, 790, 804, 806, 821, 833, 848, 866, 876, 889, 911, 935, 946, 963, 972, 1006, 1019, 1043, 1052, 1073, 1076, 1091, 1103, 1117, 1123, 1147, 1157, 1168, 1173, 1186, 1190, 1204, 1210, 1226, 1238, 1259, 1262, 1271, 1279, 1292, 1297, 1306, 1318, 1330, 1338, 1353, 1366, 1370, 1371, 1377, 1388, 1399, 1407, 1414, 1440, 1453, 1474, 1483, 1487, 1489, 1490, 1496, 1498, 1503, 1506, 1524, 1590, 2975, 2999, 3008, 3012, 3016, 3020, 3024, 3025, 3031, 3039, 3042, 3052, 3062, 3071, 3072, 3074, 3077, 3083, 3098, 3107, 3228, 3480, 3510
Zero-point energy: 10.056 eV
Entropy at 298.15 K (vibrations below 60 cm^-1 counted as 60): 544.6 J/(mol K)
Rotational constants (GHz): 0.990, 0.127, 0.121